Vibrations, calculated (isolated molecules, harmonic):

C=CO[C@H](/C=C/CC)Oc1ccccc1, C13H16O2:

Frequencies (harmonic, cm-1): 30, 31, 47, 55, 79, 109, 120, 145, 184, 227, 246, 260, 323, 339, 388, 407, 420, 514, 519, 535, 621, 669, 702, 704, 724, 766, 795, 815, 839, 855, 882, 897, 910, 922, 969, 980, 996, 998, 1010, 1019, 1044, 1053, 1079, 1100, 1103, 1140, 1165, 1171, 1190, 1197, 1266, 1274, 1315, 1326, 1330, 1342, 1359, 1370, 1397, 1406, 1414, 1440, 1491, 1492, 1507, 1514, 1532, 1638, 1651, 1698, 1730, 3033, 3039, 3056, 3078, 3116, 3121, 3160, 3166, 3171, 3184, 3191, 3196, 3203, 3211, 3226, 3274
Zero-point energy: 683 kJ/mol
Entropy at 298.15 K (vibrations below 60 cm^-1 counted as 60): 522.6 J/(mol K)
Rotational constants (GHz): 0.908, 0.326, 0.267

N#C/C=C/C(=O)Cc1ccc(F)cc1, C11H8FNO:

Frequencies (harmonic, cm-1): 20, 30, 53, 100, 108, 131, 174, 267, 283, 331, 385, 422, 423, 426, 476, 523, 531, 595, 646, 678, 729, 788, 833, 848, 850, 880, 896, 948, 959, 980, 992, 1017, 1035, 1105, 1128, 1179, 1218, 1224, 1271, 1294, 1304, 1321, 1329, 1345, 1450, 1474, 1553, 1643, 1659, 1662, 1756, 2275, 3054, 3123, 3180, 3182, 3193, 3197, 3219, 3219
Zero-point energy: 424 kJ/mol
Entropy at 298.15 K (vibrations below 60 cm^-1 counted as 60): 472.4 J/(mol K)
Rotational constants (GHz): 1.034, 0.354, 0.300